## Isomers, computed (isolated molecules, 298.15 K)

### C8H9F3N4O2S (±0.3 kcal/mol)

| isomer | ΔH relative to the lowest isomer listed (kcal/mol) |
| --- | --- |
| CSc1cc(/C(CN)=N/O)nnc1OC(F)(F)F | 0.0 |
| CSc1cc(/C(CN)=N\O)nnc1OC(F)(F)F | 2.3 |

### C11H14O3 (±0.6 kcal/mol)

| isomer | ΔH relative to the lowest isomer listed (kcal/mol) |
| --- | --- |
| CC(C)COC(=O)c1cccc(O)c1 | 0.0 |
| CC(=O)O[C@@H](CCO)c1ccccc1 | 3.3 |
| C[C@@H](O)C(=O)OCCc1ccccc1 | 4.6 |
| CCCOC(=O)[C@@H](O)c1ccccc1 | 6.0 |
| COC[C@@H](OC(C)=O)c1ccccc1 | 16.4 |
| COC[C@@H](C(=O)OC)c1ccccc1 | 19.8 |

### C8H11O2P (±0.5 kcal/mol)

| isomer | ΔH relative to the lowest isomer listed (kcal/mol) |
| --- | --- |
| COc1ccc([P@@H]CO)cc1 | 0.0 |
| CP(C)c1ccc([C@@H]2CO2)o1 | 20.4 |
| C#CCC(=O)/C=C(\O)P(C)C | 22.4 |
| CC#CC(=O)CC(=O)P(C)C | 23.6 |
| C#CC(=O)/C=C/[C@@H](O)P(C)C | 39.6 |